# Electron affinities of radicals (computed, gas phase, 298.15 K, machine-learned potential, ±1.9 kJ/mol)

| radical | anion | electron affinity (kJ/mol) |
| --- | --- | --- |
| C=CCCC(C)C[NH] | C=CCCC(C)C[NH-] | 81.6 |
| CC(=O)OCOC(=O)N[CH]C=O | CC(=O)OCOC(=O)N[CH-]C=O | 191.8 |
| [O]CC1C=CC=C1 | [O-]CC1C=CC=C1 | 202.7 |
| [CH2]C(=O)OCOC(=O)NCC=O | [CH2-]C(=O)OCOC(=O)NCC=O | 212.3 |
| OCCC(O)C[S] | OCCC(O)C[S-] | 258.5 |
| C[Si](C)(C)CC([NH])=S | C[Si](C)(C)CC([NH-])=S | 274.6 |
| [O]C(CS)CCO | [O-]C(CS)CCO | 278.3 |
| CC(=O)OCOC(=O)[N]CC=O | CC(=O)OCOC(=O)[N-]CC=O | 329.7 |